Conformers, computed (isolated molecules, atoms numbered as in the SMILES, hydrogens last, machine-learned potential, ±0.004 eV):

**CP(C)[C@]1(NN)C[C@]1(Cl)[C@H](O)[C@H]1CCCO1**

conformer: shape | relative energy (eV)
1: C1-P2-C4-N5 -44°; P2-C4-N5-N6 87°; C4-N5-N6-H24 25°; C7-C8-C10-O11 -10°; C8-C10-O11-H29 -66° | 0.000
2: C1-P2-C4-N5 -48°; P2-C4-N5-N6 87°; C4-N5-N6-H24 33°; C7-C8-C10-O11 -141°; C8-C10-O11-H29 177° | 0.064
3: C1-P2-C4-N5 56°; P2-C4-N5-N6 -139°; C4-N5-N6-H24 -91°; C7-C8-C10-O11 -147°; C8-C10-O11-H29 172° | 0.130
4: C1-P2-C4-N5 -32°; P2-C4-N5-N6 83°; C4-N5-N6-H24 -156°; C7-C8-C10-O11 -31°; C8-C10-O11-H29 -57° | 0.140
5: C1-P2-C4-N5 42°; P2-C4-N5-N6 69°; C4-N5-N6-H24 32°; C7-C8-C10-O11 -162°; C8-C10-O11-H29 -51° | 0.162

**CP(C)[C@]1(NN)C[C@]1(Cl)[C@H](O)[C@@H]1CCCO1**

1: C1-P2-C4-N5 -37°; P2-C4-N5-N6 89°; C4-N5-N6-H24 34°; C7-C8-C10-O11 -25°; C8-C10-O11-H29 -59° | 0.000
2: C1-P2-C4-N5 -46°; P2-C4-N5-N6 -138°; C4-N5-N6-H24 -92°; C7-C8-C10-O11 -142°; C8-C10-O11-H29 -168°; hydrogen bond O11-H···O16 2.19 Å | 0.078
3: C1-P2-C4-N5 -47°; P2-C4-N5-N6 -139°; C4-N5-N6-H24 150°; C7-C8-C10-O11 -144°; C8-C10-O11-H29 -170°; hydrogen bond O11-H···O16 2.21 Å | 0.079
4: C1-P2-C4-N5 -45°; P2-C4-N5-N6 77°; C4-N5-N6-H24 91°; C7-C8-C10-O11 -138°; C8-C10-O11-H29 -169°; hydrogen bond O11-H···O16 2.22 Å | 0.109
5: C1-P2-C4-N5 62°; P2-C4-N5-N6 86°; C4-N5-N6-H24 90°; C7-C8-C10-O11 -8°; C8-C10-O11-H29 -163°; hydrogen bond O11-H···O16 2.17 Å | 0.224

**CP(C)[C@]1(NN)C[C@]1(Cl)[C@@H](O)[C@H]1CCCO1**

1: C1-P2-C4-N5 65°; P2-C4-N5-N6 85°; C4-N5-N6-H24 -155°; C7-C8-C10-O11 71°; C8-C10-O11-H29 168°; hydrogen bond O11-H···O16 2.17 Å | 0.000
2: C1-P2-C4-N5 65°; P2-C4-N5-N6 90°; C4-N5-N6-H24 -81°; C7-C8-C10-O11 68°; C8-C10-O11-H29 167°; hydrogen bond O11-H···O16 2.17 Å | 0.040
3: C1-P2-C4-N5 58°; P2-C4-N5-N6 -135°; C4-N5-N6-H24 152°; C7-C8-C10-O11 81°; C8-C10-O11-H29 82°; hydrogen bond O11-H···O16 2.13 Å | 0.068
4: C1-P2-C4-N5 80°; P2-C4-N5-N6 -77°; C4-N5-N6-H24 161°; C7-C8-C10-O11 68°; C8-C10-O11-H29 169°; hydrogen bond O11-H···O16 2.21 Å | 0.133
5: C1-P2-C4-N5 22°; P2-C4-N5-N6 69°; C4-N5-N6-H24 86°; C7-C8-C10-O11 -54°; C8-C10-O11-H29 81°; hydrogen bond O11-H···O16 2.09 Å | 0.169

**CP(C)[C@]1(NN)C[C@]1(Cl)[C@@H](O)[C@@H]1CCCO1**

1: C1-P2-C4-N5 -36°; P2-C4-N5-N6 88°; C4-N5-N6-H24 -85°; C7-C8-C10-O11 81°; C8-C10-O11-H29 -46° | 0.000
2: C1-P2-C4-N5 -39°; P2-C4-N5-N6 81°; C4-N5-N6-H24 83°; C7-C8-C10-O11 76°; C8-C10-O11-H29 54° | 0.002
3: C1-P2-C4-N5 60°; P2-C4-N5-N6 -134°; C4-N5-N6-H24 151°; C7-C8-C10-O11 86°; C8-C10-O11-H29 178°; hydrogen bond O11-H···O16 2.25 Å | 0.098
4: C1-P2-C4-N5 -19°; P2-C4-N5-N6 -76°; C4-N5-N6-H24 -82°; C7-C8-C10-O11 74°; C8-C10-O11-H29 86°; hydrogen bond O11-H···O16 2.11 Å | 0.130
5: C1-P2-C4-N5 29°; P2-C4-N5-N6 60°; C4-N5-N6-H24 86°; C7-C8-C10-O11 -27°; C8-C10-O11-H29 172°; hydrogen bond O11-H···O16 2.10 Å | 0.143

**CP(C)[C@]1(NN)CCC[C@H]2NCCCC[C@H]2O1**

1: C1-P2-C4-N5 55°; P2-C4-N5-N6 176°; C4-N5-N6-H25 83° | 0.000
2: C1-P2-C4-N5 75°; P2-C4-N5-N6 74°; C4-N5-N6-H25 -82°; hydrogen bond N6-H···O17 2.19 Å | 0.022
3: C1-P2-C4-N5 76°; P2-C4-N5-N6 72°; C4-N5-N6-H25 -84° | 0.030
4: C1-P2-C4-N5 48°; P2-C4-N5-N6 171°; C4-N5-N6-H25 33° | 0.065
5: C1-P2-C4-N5 168°; P2-C4-N5-N6 -180°; C4-N5-N6-H25 -78° | 0.138

**CP(C)[C@]1(NN)CCC[C@@H]2NCCCC[C@@H]2O1**

1: C1-P2-C4-N5 83°; P2-C4-N5-N6 49°; C4-N5-N6-H25 -27° | 0.000
2: C1-P2-C4-N5 -56°; P2-C4-N5-N6 167°; C4-N5-N6-H25 -36° | 0.089
3: C1-P2-C4-N5 85°; P2-C4-N5-N6 174°; C4-N5-N6-H25 -90° | 0.133
4: C1-P2-C4-N5 178°; P2-C4-N5-N6 69°; C4-N5-N6-H25 -89°; hydrogen bond N6-H···O17 2.23 Å | 0.216